# Calculated isomers of C6H11FN2O2 (gas phase, 298.15 K, ±0.2 kcal/mol)

isomer,ΔH relative to the lowest isomer listed (kcal/mol)
CO/C(CNC(C)=O)=N/CF,0.0
CO/C(CNC(C)=O)=N\CF,1.3